Vibrations of O=[N+]([O-])C/C=C/OC(F)(F)F, C4H4F3NO3 (computed, gas phase, harmonic)

Harmonic vibrations (cm^-1): 18, 22, 55, 78, 124, 193, 296, 318, 392, 447, 476, 484, 623, 626, 656, 703, 751, 840, 904, 933, 947, 974, 1138, 1180, 1218, 1224, 1261, 1301, 1334, 1357, 1386, 1409, 1484, 1619, 1745, 3098, 3174, 3209, 3214
Zero-point energy: 58.9 kcal/mol
Entropy at 298.15 K (vibrations below 60 cm^-1 counted as 60): 433.2 J/(mol K)
Rotational constants (GHz): 2.955, 0.398, 0.391